Calculated bonds broken and formed (gas phase, 298.15 K, bond dissociation enthalpies in kcal/mol, machine-learned potential, ±0.4 kcal/mol)

CN(C)C=S + [H][H] → C=S + CNC; broken C-N in CN(C)C=S 94.9, H-H in [H][H] 104.1; formed C-H in C=S 92.0, N-H in CNC 93.8; ΔH 199.0 - 185.8 = 13.2 kcal/mol

[N-]=[N+]=CC(=O)CCCl + S → O=C(S)CCCl + C=[N+]=[N-]; broken C-C in [N-]=[N+]=CC(=O)CCCl 89.5, S-H in S 90.9; formed C-S in O=C(S)CCCl 74.5, C-H in C=[N+]=[N-] 98.3; ΔH 180.4 - 172.8 = 7.6 kcal/mol